**Isomers, computed (gas phase, 298.15 K)**

**C9H14FNOS (±1 kJ/mol)**

isomer: relative enthalpy (kJ/mol)
- NC(=O)[C@@H]1CC[C@@H]2C[C@H](F)S[C@H]2C1: 7.4
- NC(=O)[C@@H]1CC[C@@H]2C[C@@H](F)S[C@@H]2C1: 0.0
- NC(=O)[C@@H]1CC[C@H]2C[C@@H](F)S[C@@H]2C1: 4.5
- NC(=O)[C@@H]1CC[C@@H]2C[C@H](F)S[C@@H]2C1: 10.9

**C5H5F (±0.7 kJ/mol)**

- F[C@H]1[C@H]2C=C[C@@H]12: 5.9
- F[C@@H]1[C@H]2C=C[C@@H]12: 0.0

**C20H28N2O2 (±1.4 kJ/mol)**

- C[C@@H]1CCCC[C@@H](OC[C@@H]2C[C@@H](O)[C@@H](C#Cc3ccncn3)C2)C1: 4.7
- C[C@@H]1CCCC[C@@H](OC[C@H]2C[C@@H](C#Cc3ccncn3)[C@@H](O)C2)C1: 7.6
- C[C@@H]1CCCC[C@@H](OC[C@H]2C[C@@H](O)[C@H](C#Cc3ccncn3)C2)C1: 2.5
- C[C@@H]1CCCC[C@@H](OC[C@@H]2C[C@H](O)[C@@H](C#Cc3ccncn3)C2)C1: 0.0

**C9H9N3 (±0.9 kJ/mol)**

- N#Cc1ccc(/C=N\CN)cc1: 25.5
- N#Cc1ccc(/C=N/CN)cc1: 0.0